## Computed electron affinities of radicals (isolated molecules, 298.15 K, ±0.5 kcal/mol)

{"radical": "CC1C[CH]C(=O)N1", "anion": "CC1C[CH-]C(=O)N1", "electron_affinity_kcal_per_mol": 32.7}
{"radical": "CO[SiH2]O[CH]C(=O)OC", "anion": "CO[SiH2]O[CH-]C(=O)OC", "electron_affinity_kcal_per_mol": 34.0}
{"radical": "CS(=O)COCO[CH]C(N)=O", "anion": "CS(=O)COCO[CH-]C(N)=O", "electron_affinity_kcal_per_mol": 43.4}
{"radical": "CS(=O)[CH]OCOCC(N)=O", "anion": "CS(=O)[CH-]OCOCC(N)=O", "electron_affinity_kcal_per_mol": 48.2}
{"radical": "[CH2]C(=O)Oc1cc(N)on1", "anion": "[CH2-]C(=O)Oc1cc(N)on1", "electron_affinity_kcal_per_mol": 53.6}
{"radical": "CC(=O)Oc1cc([NH])on1", "anion": "CC(=O)Oc1cc([NH-])on1", "electron_affinity_kcal_per_mol": 56.8}
{"radical": "[CH2]S(=O)COCOCC(N)=O", "anion": "[CH2-]S(=O)COCOCC(N)=O", "electron_affinity_kcal_per_mol": 56.8}
{"radical": "CC1CCC(=O)[N]1", "anion": "CC1CCC(=O)[N-]1", "electron_affinity_kcal_per_mol": 60.6}
{"radical": "CS(=O)COCOCC([NH])=O", "anion": "CS(=O)COCOCC([NH-])=O", "electron_affinity_kcal_per_mol": 73.6}
{"radical": "[C]#Cc1cc2ccc(Br)cc2o1", "anion": "[C-]#Cc1cc2ccc(Br)cc2o1", "electron_affinity_kcal_per_mol": 81.2}
{"radical": "N#CC1=N[N]C(Br)=C1", "anion": "N#Cc1cc(Br)[n-]n1", "electron_affinity_kcal_per_mol": 94.2}